# Computed conformers of CP(C)CO[C@H]1CNc2cc(Sc3cccc(C(F)F)c3)cnc21 (isolated molecules, atoms numbered as in the SMILES, hydrogens last, ±0.4 kJ/mol)

conformer	shape	energy above the lowest (kJ/mol)
1	C1-P2-C4-O5 -72°; P2-C4-O5-C6 161°; C4-O5-C6-C7 176°; C10-C11-S12-C13 87°; C11-S12-C13-C14 180°	0.00
2	C1-P2-C4-O5 -54°; P2-C4-O5-C6 170°; C4-O5-C6-C7 164°; C10-C11-S12-C13 -73°; C11-S12-C13-C14 -16°	3.30
3	C1-P2-C4-O5 -173°; P2-C4-O5-C6 172°; C4-O5-C6-C7 174°; C10-C11-S12-C13 -61°; C11-S12-C13-C14 160°	4.63
4	C1-P2-C4-O5 -53°; P2-C4-O5-C6 179°; C4-O5-C6-C7 171°; C10-C11-S12-C13 -57°; C11-S12-C13-C14 153°	5.28
5	C1-P2-C4-O5 71°; P2-C4-O5-C6 178°; C4-O5-C6-C7 -64°; C10-C11-S12-C13 58°; C11-S12-C13-C14 36°	11.25